Vibrations (calculated, isolated molecules, harmonic)

CN(Cc1ccc(Cl)cc1)C(=O)CC(C)(C)C, C14H20ClNO:

Harmonic vibrations (cm^-1): 16, 30, 34, 65, 78, 110, 124, 152, 186, 207, 230, 256, 264, 290, 296, 313, 322, 326, 378, 389, 412, 416, 427, 448, 460, 483, 552, 604, 642, 663, 688, 738, 776, 809, 829, 847, 865, 916, 936, 948, 954, 957, 964, 969, 998, 1016, 1037, 1056, 1065, 1117, 1118, 1128, 1156, 1181, 1196, 1226, 1233, 1242, 1277, 1297, 1312, 1321, 1337, 1354, 1383, 1402, 1407, 1432, 1437, 1446, 1473, 1483, 1484, 1488, 1492, 1497, 1498, 1511, 1518, 1522, 1529, 1544, 1620, 1645, 1693, 3021, 3024, 3025, 3033, 3055, 3063, 3081, 3097, 3100, 3102, 3103, 3108, 3112, 3130, 3139, 3172, 3189, 3194, 3210, 3211
Zero-point energy: 830 kJ/mol
Entropy at 298.15 K (vibrations below 60 cm^-1 counted as 60): 566.5 J/(mol K)
Rotational constants (GHz): 0.702, 0.219, 0.194

CN(Cc1ccc(Cl)cc1)C(=O)CC=O, C11H12ClNO2:

Harmonic vibrations (cm^-1): 20, 30, 55, 68, 71, 104, 109, 155, 197, 232, 265, 310, 319, 362, 414, 416, 428, 471, 484, 554, 606, 642, 666, 710, 733, 758, 819, 847, 860, 887, 943, 969, 996, 998, 1036, 1044, 1075, 1118, 1120, 1138, 1157, 1192, 1198, 1232, 1246, 1277, 1304, 1322, 1346, 1386, 1414, 1439, 1454, 1475, 1481, 1496, 1514, 1530, 1542, 1622, 1647, 1706, 1776, 2959, 3031, 3053, 3083, 3092, 3133, 3153, 3174, 3179, 3188, 3212, 3213
Zero-point energy: 558 kJ/mol
Entropy at 298.15 K (vibrations below 60 cm^-1 counted as 60): 519.5 J/(mol K)
Rotational constants (GHz): 0.979, 0.251, 0.235

CN(Cc1ccc(F)cc1)C(=O)CCF, C11H13F2NO:

Harmonic vibrations (cm^-1): 18, 31, 48, 72, 82, 116, 137, 153, 171, 226, 268, 316, 348, 390, 416, 424, 438, 482, 503, 576, 602, 624, 645, 722, 780, 824, 825, 837, 852, 869, 942, 964, 993, 1014, 1036, 1050, 1088, 1099, 1112, 1146, 1155, 1178, 1216, 1233, 1234, 1264, 1296, 1318, 1321, 1326, 1354, 1388, 1424, 1450, 1460, 1477, 1482, 1494, 1502, 1526, 1544, 1552, 1644, 1658, 1703, 3029, 3051, 3054, 3088, 3093, 3098, 3137, 3154, 3175, 3178, 3189, 3215, 3216
Zero-point energy: 593 kJ/mol
Entropy at 298.15 K (vibrations below 60 cm^-1 counted as 60): 512.9 J/(mol K)
Rotational constants (GHz): 1.272, 0.246, 0.230

CN(Cc1ccc(F)cc1)C(=O)COC(F)(F)F, C11H11F4NO2:

Harmonic vibrations (cm^-1): 20, 24, 34, 36, 68, 84, 131, 131, 146, 198, 214, 224, 278, 335, 366, 398, 423, 426, 431, 443, 483, 498, 574, 576, 616, 627, 644, 672, 715, 720, 777, 795, 836, 850, 867, 905, 946, 966, 993, 1019, 1034, 1039, 1097, 1112, 1153, 1164, 1178, 1192, 1228, 1238, 1259, 1266, 1284, 1307, 1318, 1325, 1351, 1388, 1412, 1450, 1462, 1478, 1492, 1507, 1519, 1545, 1552, 1644, 1660, 1722, 3040, 3054, 3065, 3103, 3133, 3156, 3174, 3176, 3190, 3216, 3216
Zero-point energy: 565 kJ/mol
Entropy at 298.15 K (vibrations below 60 cm^-1 counted as 60): 552.8 J/(mol K)
Rotational constants (GHz): 1.102, 0.149, 0.146